Geometry, calculated (isolated molecules, Å, at the energy minimum):

29
C13H15N
H 0.26 0.72 -3.36
C -1.92 -2.05 0.90
H -1.15 1.62 -1.51
C 0.16 1.08 0.11
C -1.66 0.57 1.74
H 2.23 1.61 0.10
N 2.14 0.02 2.79
C -0.98 -1.22 0.30
H 1.66 -1.33 -0.44
C 1.87 0.04 -2.11
H 0.02 2.01 0.68
C -2.60 -0.26 2.34
H -3.22 0.12 3.13
H -0.20 -0.55 -2.24
H -0.37 -1.63 -0.49
H 2.21 -0.75 -2.79
C 2.15 -0.38 -0.67
H -2.02 -3.08 0.56
C 0.40 0.36 -2.34
H -1.55 1.59 2.08
H -3.47 -2.23 2.38
H 2.47 0.93 -2.34
H 3.21 -0.52 -0.51
C -0.09 1.42 -1.36
C -0.83 0.11 0.71
H 0.44 2.36 -1.58
C 1.65 0.70 0.30
C 1.92 0.32 1.69
C -2.74 -1.58 1.92
SMILES: N#C[C@H]1CCCC[C@H]1c1ccccc1

29
C13H15N
H 1.06 -3.47 0.74
H 1.65 -2.15 1.74
C -1.74 0.51 -0.97
C -1.01 0.68 0.21
H -0.91 1.76 2.06
N 1.91 2.79 -0.54
C 2.63 -0.57 -0.31
H -3.46 1.08 -2.11
C -2.91 1.23 -1.20
H -0.76 -1.83 1.23
C -1.48 1.60 1.15
C -0.00 -1.61 0.48
H 3.26 -2.62 -0.10
C 2.34 -2.07 -0.30
C -3.37 2.14 -0.25
H -2.99 3.03 1.67
C 1.27 -2.40 0.74
H -4.27 2.70 -0.42
C -2.64 2.32 0.92
H 0.64 0.19 1.44
C 0.25 -0.10 0.46
H 0.97 -0.02 -1.57
H 1.99 -2.38 -1.28
H 3.37 -0.33 -1.07
C 1.65 1.66 -0.57
H -1.41 -0.20 -1.72
H -0.42 -1.91 -0.49
C 1.35 0.23 -0.57
H 3.04 -0.27 0.65
SMILES: N#C[C@H]1CCCC[C@@H]1c1ccccc1

40
C12H18F3N7
H -2.15 0.41 -0.35
N 0.53 -2.45 -2.00
C 1.86 1.04 0.76
C -1.44 0.08 -1.10
H 2.81 -1.17 2.17
H 0.64 -1.51 3.30
N -0.05 -3.02 -3.93
F -1.96 2.13 -2.14
H 0.18 1.50 -1.17
C -0.76 -2.12 -2.23
H 0.05 1.80 2.48
N -2.86 0.76 2.13
H -1.11 2.88 0.02
N -0.50 2.92 0.83
H -0.86 3.64 1.44
F -3.08 0.40 -2.78
N -1.16 -2.47 -3.45
H 0.01 -3.41 -4.85
C 2.28 -0.41 2.76
H 1.93 2.05 0.36
N 0.97 -3.02 -3.09
C -1.64 -1.44 -1.24
H 2.12 1.73 2.80
H 2.40 0.38 0.08
C 2.52 0.96 2.14
H 0.69 -0.16 -1.23
H 0.83 -1.49 0.82
H -1.46 -1.90 -0.27
H -0.74 -1.09 1.53
C -1.88 0.80 -2.36
H -2.67 -1.65 -1.50
C -0.45 1.65 1.52
C 0.39 0.60 0.74
C -1.79 1.14 1.87
N 0.84 -0.66 2.79
F -1.03 0.63 -3.38
C 0.29 -0.76 1.44
C -0.01 0.52 -0.74
H 3.59 1.14 2.04
H 2.66 -0.44 3.78
SMILES: N#C[C@H](N)[C@@]1(C[C@H](Cc2nn[nH]n2)C(F)(F)F)CCCNC1